Electron affinities of radicals, calculated (isolated molecules, 298.15 K, machine-learned potential, ±2 kJ/mol)

radical	anion	electron affinity (kJ/mol)
CN(C)C1[N]CCCN1	CN(C)C1[N-]CCCN1	114